Bond dissociation enthalpies (computed, gas phase, 298.15 K, some bonds left out, machine-learned potential, ±0.02 eV)

O=C1NCC1[SiH3]

{"bond": "N-H", "radicals_formed": "O=C1[N]CC1[SiH3] + [H] (hydrogen atom)", "bond_dissociation_enthalpy_ev": 4.699}
{"bond": "C-H", "radicals_formed": "O=C1NC[C]1[SiH3] + [H] (hydrogen atom)", "bond_dissociation_enthalpy_ev": 4.231}
{"bond": "C-H", "radicals_formed": "O=C1N[CH]C1[SiH3] + [H] (hydrogen atom)", "bond_dissociation_enthalpy_ev": 4.214}
{"bond": "Si-H", "radicals_formed": "O=C1NCC1[SiH2] + [H] (hydrogen atom)", "bond_dissociation_enthalpy_ev": 4.002}
{"bond": "C-Si", "radicals_formed": "O=C1[CH]CN1 + [SiH3]", "bond_dissociation_enthalpy_ev": 3.776}

C#CC1CCC(=O)N1

{"bond": "C-H", "radicals_formed": "[C]#CC1CCC(=O)N1 + [H] (hydrogen atom)", "bond_dissociation_enthalpy_ev": 5.778}
{"bond": "C-C", "radicals_formed": "[C]#C + O=C1CC[CH]N1", "bond_dissociation_enthalpy_ev": 5.059}
{"bond": "N-H", "radicals_formed": "C#CC1CCC(=O)[N]1 + [H] (hydrogen atom)", "bond_dissociation_enthalpy_ev": 4.758}
{"bond": "C-H", "radicals_formed": "C#CC1[CH]CC(=O)N1 + [H] (hydrogen atom)", "bond_dissociation_enthalpy_ev": 4.315}
{"bond": "C-H", "radicals_formed": "C#CC1C[CH]C(=O)N1 + [H] (hydrogen atom)", "bond_dissociation_enthalpy_ev": 4.159}
{"bond": "C-H", "radicals_formed": "C#C[C]1CCC(=O)N1 + [H] (hydrogen atom)", "bond_dissociation_enthalpy_ev": 3.517}

C#CCC1CCC(=O)N1

{"bond": "C-H", "radicals_formed": "[C]#CCC1CCC(=O)N1 + [H] (hydrogen atom)", "bond_dissociation_enthalpy_ev": 5.789}
{"bond": "C-C", "radicals_formed": "[C]#C + [CH2]C1CCC(=O)N1", "bond_dissociation_enthalpy_ev": 5.456}
{"bond": "N-H", "radicals_formed": "C#CCC1CCC(=O)[N]1 + [H] (hydrogen atom)", "bond_dissociation_enthalpy_ev": 4.720}
{"bond": "C-H", "radicals_formed": "C#CCC1[CH]CC(=O)N1 + [H] (hydrogen atom)", "bond_dissociation_enthalpy_ev": 4.267}
{"bond": "C-H", "radicals_formed": "C#CCC1C[CH]C(=O)N1 + [H] (hydrogen atom)", "bond_dissociation_enthalpy_ev": 4.145}
{"bond": "C-H", "radicals_formed": "C#CC[C]1CCC(=O)N1 + [H] (hydrogen atom)", "bond_dissociation_enthalpy_ev": 4.027}
{"bond": "C-H", "radicals_formed": "C#C[CH]C1CCC(=O)N1 + [H] (hydrogen atom)", "bond_dissociation_enthalpy_ev": 3.905}
{"bond": "C-C", "radicals_formed": "C#C[CH2] + O=C1CC[CH]N1", "bond_dissociation_enthalpy_ev": 3.197}

C=CC1CCC(=O)N1

{"bond": "C-H", "radicals_formed": "[CH]=CC1CCC(=O)N1 + [H] (hydrogen atom)", "bond_dissociation_enthalpy_ev": 4.835}
{"bond": "N-H", "radicals_formed": "C=CC1CCC(=O)[N]1 + [H] (hydrogen atom)", "bond_dissociation_enthalpy_ev": 4.749}
{"bond": "C-H", "radicals_formed": "C=[C]C1CCC(=O)N1 + [H] (hydrogen atom)", "bond_dissociation_enthalpy_ev": 4.733}
{"bond": "C-H", "radicals_formed": "C=CC1[CH]CC(=O)N1 + [H] (hydrogen atom)", "bond_dissociation_enthalpy_ev": 4.274}
{"bond": "C-H", "radicals_formed": "C=CC1C[CH]C(=O)N1 + [H] (hydrogen atom)", "bond_dissociation_enthalpy_ev": 4.146}
{"bond": "C-C", "radicals_formed": "[CH]=C (vinyl radical) + O=C1CC[CH]N1", "bond_dissociation_enthalpy_ev": 4.123}
{"bond": "C-H", "radicals_formed": "C=C[C]1CCC(=O)N1 + [H] (hydrogen atom)", "bond_dissociation_enthalpy_ev": 3.400}

CC(C)C1CCC(=O)N1

{"bond": "N-H", "radicals_formed": "CC(C)C1CCC(=O)[N]1 + [H] (hydrogen atom)", "bond_dissociation_enthalpy_ev": 4.686}
{"bond": "C-H", "radicals_formed": "[CH2]C(C)C1CCC(=O)N1 + [H] (hydrogen atom)", "bond_dissociation_enthalpy_ev": 4.413}
{"bond": "C-H", "radicals_formed": "CC(C)C1[CH]CC(=O)N1 + [H] (hydrogen atom)", "bond_dissociation_enthalpy_ev": 4.263}
{"bond": "C-H", "radicals_formed": "C[C](C)C1CCC(=O)N1 + [H] (hydrogen atom)", "bond_dissociation_enthalpy_ev": 4.210}
{"bond": "C-H", "radicals_formed": "CC(C)C1C[CH]C(=O)N1 + [H] (hydrogen atom)", "bond_dissociation_enthalpy_ev": 4.132}
{"bond": "C-H", "radicals_formed": "CC(C)[C]1CCC(=O)N1 + [H] (hydrogen atom)", "bond_dissociation_enthalpy_ev": 4.009}
{"bond": "C-C", "radicals_formed": "[CH3] (methyl radical) + C[CH]C1CCC(=O)N1", "bond_dissociation_enthalpy_ev": 3.850}
{"bond": "C-C", "radicals_formed": "C[CH]C (isopropyl radical) + O=C1CC[CH]N1", "bond_dissociation_enthalpy_ev": 3.590}

COCC1CCC(=O)N1

{"bond": "N-H", "radicals_formed": "COCC1CCC(=O)[N]1 + [H] (hydrogen atom)", "bond_dissociation_enthalpy_ev": 4.755}
{"bond": "C-H", "radicals_formed": "COCC1[CH]CC(=O)N1 + [H] (hydrogen atom)", "bond_dissociation_enthalpy_ev": 4.266}
{"bond": "C-H", "radicals_formed": "[CH2]OCC1CCC(=O)N1 + [H] (hydrogen atom)", "bond_dissociation_enthalpy_ev": 4.200}
{"bond": "C-H", "radicals_formed": "CO[CH]C1CCC(=O)N1 + [H] (hydrogen atom)", "bond_dissociation_enthalpy_ev": 4.163}
{"bond": "C-H", "radicals_formed": "COCC1C[CH]C(=O)N1 + [H] (hydrogen atom)", "bond_dissociation_enthalpy_ev": 4.141}
{"bond": "C-H", "radicals_formed": "COC[C]1CCC(=O)N1 + [H] (hydrogen atom)", "bond_dissociation_enthalpy_ev": 4.040}
{"bond": "C-O", "radicals_formed": "C[O] (methoxy radical) + [CH2]C1CCC(=O)N1", "bond_dissociation_enthalpy_ev": 3.772}
{"bond": "C-O", "radicals_formed": "[CH3] (methyl radical) + [O]CC1CCC(=O)N1", "bond_dissociation_enthalpy_ev": 3.687}
{"bond": "C-C", "radicals_formed": "[CH2]OC + O=C1CC[CH]N1", "bond_dissociation_enthalpy_ev": 3.562}

CP(C)C1CCC(=O)N1

{"bond": "N-H", "radicals_formed": "CP(C)C1CCC(=O)[N]1 + [H] (hydrogen atom)", "bond_dissociation_enthalpy_ev": 4.462}
{"bond": "C-H", "radicals_formed": "[CH2]P(C)C1CCC(=O)N1 + [H] (hydrogen atom)", "bond_dissociation_enthalpy_ev": 4.244}
{"bond": "C-H", "radicals_formed": "CP(C)C1[CH]CC(=O)N1 + [H] (hydrogen atom)", "bond_dissociation_enthalpy_ev": 4.174}
{"bond": "C-H", "radicals_formed": "CP(C)C1C[CH]C(=O)N1 + [H] (hydrogen atom)", "bond_dissociation_enthalpy_ev": 4.099}
{"bond": "C-H", "radicals_formed": "CP(C)[C]1CCC(=O)N1 + [H] (hydrogen atom)", "bond_dissociation_enthalpy_ev": 3.833}
{"bond": "C-P", "radicals_formed": "[CH3] (methyl radical) + C[P]C1CCC(=O)N1", "bond_dissociation_enthalpy_ev": 3.270}
{"bond": "C-P", "radicals_formed": "C[P]C + O=C1CC[CH]N1", "bond_dissociation_enthalpy_ev": 2.828}

CS(=O)C1CCC(=O)N1

{"bond": "C-H", "radicals_formed": "[CH2]S(=O)C1CCC(=O)N1 + [H] (hydrogen atom)", "bond_dissociation_enthalpy_ev": 4.363}
{"bond": "C-H", "radicals_formed": "CS(=O)C1[CH]CC(=O)N1 + [H] (hydrogen atom)", "bond_dissociation_enthalpy_ev": 4.163}
{"bond": "C-H", "radicals_formed": "CS(=O)C1C[CH]C(=O)N1 + [H] (hydrogen atom)", "bond_dissociation_enthalpy_ev": 4.117}
{"bond": "C-H", "radicals_formed": "CS(=O)[C]1CCC(=O)N1 + [H] (hydrogen atom)", "bond_dissociation_enthalpy_ev": 3.990}
{"bond": "C-S", "radicals_formed": "[CH3] (methyl radical) + O=[S]C1CCC(=O)N1", "bond_dissociation_enthalpy_ev": 2.399}
{"bond": "C-S", "radicals_formed": "C[S]=O + O=C1CC[CH]N1", "bond_dissociation_enthalpy_ev": 2.082}